# Computed electron affinities of radicals (gas phase, 298.15 K, from a machine-learned potential, ±0.02 eV)

radical                        anion                           electron affinity (eV)
C=CC[N]C(=O)C(O)C[N+](=O)[O-]  C=CC[N-]C(=O)C(O)C[N+](=O)[O-]  3.790
C=CCNC(=O)[C](O)C[N+](=O)[O-]  C=CCNC(=O)[C-](O)C[N+](=O)[O-]  1.809
C=CCNC(=O)C([O])C[N+](=O)[O-]  C=CCNC(=O)C([O-])C[N+](=O)[O-]  3.292